Computed proton affinities (gas phase, 298.15 K, from a machine-learned potential, ±0.5 kcal/mol)

**CP(C)C=CCCl**

ion formed: atom | proton affinity (kcal/mol)
C[PH+](C)C=CCCl: P | 227.2

**CCCOC(=O)CC(=O)O**

CCCOC(=[OH+])CC(=O)O: O | 208.3